## Calculated reaction energies (gas phase, 298.15 K, ±4 kJ/mol)

reaction: reaction enthalpy (kJ/mol)
- CC + CC1CCN(N(C)C)C1 = CCC1CCN(N(C)C)C1 + C: -12
- COC(=O)c1ccc(SC)c(Cl)n1 + Cl = COC(=O)c1ccc(SC)cn1 + ClCl: 119
- COc1ncccc1C + Cc1ccccc1 = COc1ncccc1Cc1ccccc1 + C: -11
- COc1cccc(C=CCC(N)=O)c1Cl + Cl = COc1cccc(C=CCC(N)=O)c1 + ClCl: 113
- CC(C)(C)N1CCC(C(=O)O)CC1 + O = CC(C)(C)N1CCC(C=O)CC1 + OO: 372
- CCO + CNS(=O)(=O)c1cccc([N+](=O)[O-])c1 = O=[N+]([O-])c1cccc(S(=O)(=O)NCCO)c1 + C: -27
- CC(=O)OC(=C=O)Cc1ccc(N)cc1 + 2 O = CC(=O)OC(=C=O)Cc1ccc([N+](=O)[O-])cc1 + 3 [H][H]: 457